Bonds broken and formed (calculated, gas phase, 298.15 K, bond dissociation enthalpies in kcal/mol, from a machine-learned potential, ±0.5 kcal/mol)

CSc1cncnn1 + hydrogen chloride, Cl -> chloromethane, CCl + Sc1cncnn1: ΔH 7.8 kcal/mol
  broken: C-S in CSc1cncnn1 75.7, Cl-H in hydrogen chloride, Cl 103.0
  formed: C-Cl in chloromethane, CCl 83.6, S-H in Sc1cncnn1 87.3